Tautomeric equilibria, computed (gas phase, 298.15 K, ±0.4 kcal/mol):

tautomer A: tautomer B; ΔH (A to B) (kcal/mol); ΔG (A to B) (kcal/mol)
- CC(=O)N=C1CC=NO1: CC(=O)Nc1ccno1; -15.1; -15.6
- C=C(O)N=c1cc[nH]o1: CC(=O)Nc1ccno1; -40.0; -40.9
- CC(O)=Nc1ccno1: CC(=O)Nc1ccno1; -8.0; -8.7
- C=C(O)N=C1CC=NO1: CC(=O)Nc1ccno1; -33.5; -34.4